## Conformers (calculated, gas phase, atoms numbered as in the SMILES, hydrogens last, ±0.1 kcal/mol)

### CC/C=C/OCOC

| conformer | shape | energy above the lowest (kcal/mol) |
| --- | --- | --- |
| 1 | C1-C2-C3-C4 -120°; C3-C4-O5-C6 9°; C4-O5-C6-O7 -72°; O5-C6-O7-C8 -63° | 0.00 |
| 2 | C1-C2-C3-C4 116°; C3-C4-O5-C6 10°; C4-O5-C6-O7 -72°; O5-C6-O7-C8 -63° | 0.01 |
| 3 | C1-C2-C3-C4 -118°; C3-C4-O5-C6 -169°; C4-O5-C6-O7 66°; O5-C6-O7-C8 64° | 0.39 |
| 4 | C1-C2-C3-C4 -118°; C3-C4-O5-C6 168°; C4-O5-C6-O7 -66°; O5-C6-O7-C8 -64° | 0.43 |
| 5 | C1-C2-C3-C4 1°; C3-C4-O5-C6 -9°; C4-O5-C6-O7 72°; O5-C6-O7-C8 64° | 0.60 |

### CC/C=C\OCOC

| conformer | shape | energy above the lowest (kcal/mol) |
| --- | --- | --- |
| 1 | C1-C2-C3-C4 -119°; C3-C4-O5-C6 167°; C4-O5-C6-O7 -66°; O5-C6-O7-C8 -63° | 0.00 |
| 2 | C1-C2-C3-C4 -117°; C3-C4-O5-C6 163°; C4-O5-C6-O7 -65°; O5-C6-O7-C8 -62° | 0.01 |
| 3 | C1-C2-C3-C4 -119°; C3-C4-O5-C6 173°; C4-O5-C6-O7 -66°; O5-C6-O7-C8 -64° | 0.01 |
| 4 | C1-C2-C3-C4 -116°; C3-C4-O5-C6 -170°; C4-O5-C6-O7 66°; O5-C6-O7-C8 64° | 0.03 |
| 5 | C1-C2-C3-C4 -114°; C3-C4-O5-C6 178°; C4-O5-C6-O7 -64°; O5-C6-O7-C8 -64° | 0.06 |

### CS(=O)(=O)c1cccc2ccccc12 (1-methylsulfonylnaphthalene)

| conformer | shape | energy above the lowest (kcal/mol) |
| --- | --- | --- |
| 1 | C1-S2-C5-C6 -107° | 0.00 |
| 2 | C1-S2-C5-C6 -1° | 3.38 |